## Calculated conformers of O=CNS(=O)(=O)[C@@H]1S[C@H](/C=C\Nc2nnon2)Cc2ncncc21 (gas phase, atoms numbered as in the SMILES, hydrogens last, machine-learned potential, ±0.1 kcal/mol)

conformer  shape                                                                                                                             energy above the lowest (kcal/mol)
1          O1-C2-N3-S4 -179°; C2-N3-S4-O5 155°; N3-S4-C7-S8 179°; S8-C9-C10-C11 -65°; C10-C11-N12-C13 180°; hydrogen bond N12-H···O6 2.09 Å  0.00
2          O1-C2-N3-S4 167°; C2-N3-S4-O5 161°; N3-S4-C7-S8 67°; S8-C9-C10-C11 77°; C10-C11-N12-C13 176°                                      0.48
3          O1-C2-N3-S4 -167°; C2-N3-S4-O5 -160°; N3-S4-C7-S8 64°; S8-C9-C10-C11 75°; C10-C11-N12-C13 177°                                    0.71
4          O1-C2-N3-S4 3°; C2-N3-S4-O5 -174°; N3-S4-C7-S8 -52°; S8-C9-C10-C11 77°; C10-C11-N12-C13 176°                                      2.38
5          O1-C2-N3-S4 180°; C2-N3-S4-O5 -150°; N3-S4-C7-S8 -173°; S8-C9-C10-C11 79°; C10-C11-N12-C13 175°                                   2.42